# Bond lengths and angles of CN(C=O)COC(F)(F)F, computed (isolated molecules, atoms numbered as in the SMILES, hydrogens last)

bond,length (Å)
C1-N2,1.451
N2-C3,1.369
C3=O4,1.208
N2-C5,1.415
C5-O6,1.446
O6-C7,1.341
C7-F8,1.319
C7-F9,1.337
C7-F10,1.339
C1-H11,1.089
C1-H12,1.085
C1-H13,1.089
C3-H14,1.100
C5-H15,1.086
C5-H16,1.088

angle,value (degrees)
C1-N2-C3,120.3
C1-N2-C5,118.7
C3-N2-C5,120.4
N2-C3-O4,124.9
N2-C5-O6,113.4
C5-O6-C7,116.3
O6-C7-F8,108.3
O6-C7-F9,112.9
O6-C7-F10,112.3
F8-C7-F9,108.3
F8-C7-F10,108.4
F9-C7-F10,106.5